Geometry and vibrations of CN(C)/C=C\C#N, C5H8N2, calculated (gas phase, Å, at the energy minimum)

15
C5H8N2
C -0.95 0.70 1.59
N -0.27 -0.04 0.55
C 1.17 -0.15 0.69
C -0.87 -0.14 -0.66
C -0.37 -0.45 -1.88
C 0.99 -0.67 -2.22
N 2.09 -0.86 -2.55
H -0.65 1.75 1.61
H -2.02 0.65 1.44
H -0.72 0.26 2.56
H 1.68 0.73 0.30
H 1.40 -0.25 1.74
H 1.53 -1.02 0.16
H -1.94 0.03 -0.62
H -1.07 -0.53 -2.70

Vibrational wavenumbers, cm⁻¹: 60, 138, 142, 182, 209, 299, 365, 428, 452, 578, 697, 758, 831, 962, 972, 1092, 1114, 1130, 1168, 1244, 1305, 1419, 1455, 1461, 1485, 1491, 1504, 1514, 1537, 1686, 2255, 3010, 3024, 3092, 3112, 3140, 3161, 3181, 3219
Zero-point energy: 328 kJ/mol
Entropy at 298.15 K (vibrations below 60 cm^-1 counted as 60): 366.6 J/(mol K)
Rotational constants (GHz): 6.029, 1.679, 1.345